Tautomers (computed, isolated molecules, 298.15 K, ±1.7 kJ/mol)

| tautomer A | tautomer B | ΔH (A to B) (kJ/mol) | ΔG (A to B) (kJ/mol) |
| --- | --- | --- | --- |
| COC1=C(O)OC(S)C1 | COC1CC(S)OC1=O | -107.5 | -105.2 |